## Bond dissociation enthalpies, calculated (gas phase, 298.15 K, some bonds left out, ±0.5 kcal/mol)

### CC(C)CNC(=O)C(CCO)C(F)(F)F

bond: radicals formed | bond dissociation enthalpy (kcal/mol)
C-C: isopropyl radical (C[CH]C) + [CH2]NC(=O)C(CCO)C(F)(F)F | 79.9
C-C: CC(C)CN[C]=O + OCC[CH]C(F)(F)F | 85.7
C-C: [CH2]C(C(=O)NCC(C)C)C(F)(F)F + [CH2]O | 87.3
C-C: CC(C)CNC(=O)[CH]C(F)(F)F + [CH2]CO | 88.9
C-C: CC(C)CNC(=O)[CH]CCO + F[C](F)F | 89.2
C-C: methyl radical ([CH3]) + C[CH]CNC(=O)C(CCO)C(F)(F)F | 89.9
C-H: CC(C)CNC(=O)C(C[CH]O)C(F)(F)F + hydrogen atom ([H]) | 91.1
C-H: CC(C)[CH]NC(=O)C(CCO)C(F)(F)F + hydrogen atom ([H]) | 92.1
C-H: CC(C)CNC(=O)[C](CCO)C(F)(F)F + hydrogen atom ([H]) | 93.2
C-O: [CH2]CC(C(=O)NCC(C)C)C(F)(F)F + hydroxyl radical ([OH]) | 93.8
C-H: CC(C)CNC(=O)C([CH]CO)C(F)(F)F + hydrogen atom ([H]) | 96.7
C-H: C[C](C)CNC(=O)C(CCO)C(F)(F)F + hydrogen atom ([H]) | 97.1
C-N: CC(C)C[NH] + O=[C]C(CCO)C(F)(F)F | 97.4
C-N: [CH2]C(C)C + [NH]C(=O)C(CCO)C(F)(F)F | 97.9
C-H: [CH2]C(C)CNC(=O)C(CCO)C(F)(F)F + hydrogen atom ([H]) | 100.4
O-H: CC(C)CNC(=O)C(CC[O])C(F)(F)F + hydrogen atom ([H]) | 103.3
N-H: CC(C)C[N]C(=O)C(CCO)C(F)(F)F + hydrogen atom ([H]) | 106.2
C-F: CC(C)CNC(=O)C(CCO)[C](F)F + fluorine atom ([F]) | 125.5

### NC=CCOO

O-O: NC=CC[O] + hydroxyl radical ([OH]) | 44.4
C-O: [CH2]C=CN + [O]O | 54.8
O-H: NC=CCO[O] + hydrogen atom ([H]) | 85.0
N-H: [NH]C=CCOO + hydrogen atom ([H]) | 90.6
C-N: amino radical ([NH2]) + [CH]=CCOO | 105.0
C-H: N[C]=CCOO + hydrogen atom ([H]) | 107.4
C-H: NC=[C]COO + hydrogen atom ([H]) | 112.1

### CN(C)C1CCCN1

C-N: C[N]C + [CH]1CCCN1 | 73.9
C-N: methyl radical ([CH3]) + C[N]C1CCCN1 | 77.1
C-H: CN(C)[C]1CCCN1 + hydrogen atom ([H]) | 89.4
C-H: CN(C)C1CC[CH]N1 + hydrogen atom ([H]) | 91.1
C-H: [CH2]N(C)C1CCCN1 + hydrogen atom ([H]) | 91.7
N-H: CN(C)C1CCC[N]1 + hydrogen atom ([H]) | 93.3
C-H: CN(C)C1C[CH]CN1 + hydrogen atom ([H]) | 97.4
C-H: CN(C)C1[CH]CCN1 + hydrogen atom ([H]) | 98.7

### [SiH3]c1cccc(CCl)c1

C-Cl: [CH2]c1cccc([SiH3])c1 + chlorine atom ([Cl]) | 71.5
C-H: [SiH3]c1cccc([CH]Cl)c1 + hydrogen atom ([H]) | 86.3
Si-H: [SiH2]c1cccc(CCl)c1 + hydrogen atom ([H]) | 90.2
C-Si: [SiH3] + ClCc1c[c]ccc1 | 97.9
C-C: [SiH3]c1c[c]ccc1 + [CH2]Cl | 100.4
C-H: [SiH3]c1[c]ccc(CCl)c1 + hydrogen atom ([H]) | 111.5
C-H: [SiH3]c1[c]c(CCl)ccc1 + hydrogen atom ([H]) | 111.6
C-H: [SiH3]c1c[c]cc(CCl)c1 + hydrogen atom ([H]) | 112.6
C-H: [SiH3]c1cc[c]c(CCl)c1 + hydrogen atom ([H]) | 113.0

### CS(=O)C(=S)C[N+](=O)[O-]

C-N: [CH2]C(=S)S(C)=O + O=[N+][O-] | 36.9
C-S: C[S]=O + O=[N+]([O-])C[C]=S | 47.2
C-S: methyl radical ([CH3]) + O=[S]C(=S)C[N+](=O)[O-] | 49.7
C-C: CS(=O)[C]=S + [CH2][N+](=O)[O-] | 81.7
C-H: CS(=O)C(=S)[CH][N+](=O)[O-] + hydrogen atom ([H]) | 85.3
C-H: [CH2]S(=O)C(=S)C[N+](=O)[O-] + hydrogen atom ([H]) | 102.8

### CNS(=O)(=O)COC(C)=O

C-S: CN[S](=O)=O + [CH2]OC(C)=O | 70.0
N-S: C[NH] + CC(=O)OC[S](=O)=O | 75.1
C-O: [CH2]S(=O)(=O)NC + CC([O])=O | 87.7
C-N: methyl radical ([CH3]) + CC(=O)OCS([NH])(=O)=O | 90.2
C-H: [CH2]NS(=O)(=O)COC(C)=O + hydrogen atom ([H]) | 95.5
C-C: CNS(=O)(=O)CO[C]=O + methyl radical ([CH3]) | 96.8
C-H: CNS(=O)(=O)[CH]OC(C)=O + hydrogen atom ([H]) | 99.1
C-H: [CH2]C(=O)OCS(=O)(=O)NC + hydrogen atom ([H]) | 99.9
C-O: CNS(=O)(=O)C[O] + acetyl radical (C[C]=O) | 100.2
N-H: C[N]S(=O)(=O)COC(C)=O + hydrogen atom ([H]) | 102.3

### CC(=O)Nc1ccc(Cl)s1

C-N: acetyl radical (C[C]=O) + [NH]c1ccc(Cl)s1 | 74.1
N-H: CC(=O)[N]c1ccc(Cl)s1 + hydrogen atom ([H]) | 83.7
C-C: methyl radical ([CH3]) + O=[C]Nc1ccc(Cl)s1 | 90.4
C-H: [CH2]C(=O)Nc1ccc(Cl)s1 + hydrogen atom ([H]) | 97.6
C-Cl: CC(=O)Nc1cc[c]s1 + chlorine atom ([Cl]) | 98.0
C-N: CC([NH])=O + Clc1cc[c]s1 | 112.6
C-H: CC(=O)Nc1[c]cc(Cl)s1 + hydrogen atom ([H]) | 116.0
C-H: CC(=O)Nc1c[c]c(Cl)s1 + hydrogen atom ([H]) | 117.0

### CC(CCO)S(C)(=O)=O

C-S: CC(CCO)[S](=O)=O + methyl radical ([CH3]) | 70.9
C-S: C[CH]CCO + C[S](=O)=O | 73.1
C-C: [CH2]C(C)S(C)(=O)=O + [CH2]O | 87.5
C-C: methyl radical ([CH3]) + CS(=O)(=O)[CH]CCO | 89.3
C-C: C[CH]S(C)(=O)=O + [CH2]CO | 91.8
C-H: C[C](CCO)S(C)(=O)=O + hydrogen atom ([H]) | 96.0
C-O: [CH2]CC(C)S(C)(=O)=O + hydroxyl radical ([OH]) | 96.4
C-H: CC(C[CH]O)S(C)(=O)=O + hydrogen atom ([H]) | 96.6
C-H: CC([CH]CO)S(C)(=O)=O + hydrogen atom ([H]) | 97.1
C-H: [CH2]C(CCO)S(C)(=O)=O + hydrogen atom ([H]) | 101.1
C-H: [CH2]S(=O)(=O)C(C)CCO + hydrogen atom ([H]) | 104.6
O-H: CC(CC[O])S(C)(=O)=O + hydrogen atom ([H]) | 107.2